**Isomers of C11H8ClN (computed, gas phase, 298.15 K, ±2 kJ/mol)**

isomer,enthalpy above the lowest of these (kJ/mol)
Clc1ncccc1-c1ccccc1,0
N#Cc1ccc(/C=C/C=C\Cl)cc1,97